**Bond dissociation enthalpy by substituent, calculated (gas phase, 298.15 K, from a machine-learned potential, ±0.5 kcal/mol)**

substituent	molecule	product	bond dissociation enthalpy (kcal/mol)
2-furyl	CC(=O)ONCc1ccco1	CC(=O)O[NH] + [CH2]c1ccco1	60.1
vinyl	C=CCNOC(C)=O	[CH2]C=C + CC(=O)O[NH]	60.7
4-cyanophenyl	CC(=O)ONCc1ccc(C#N)cc1	CC(=O)O[NH] + [CH2]c1ccc(C#N)cc1	62.3
4-nitrophenyl	CC(=O)ONCc1ccc([N+](=O)[O-])cc1	CC(=O)O[NH] + [CH2]c1ccc([N+](=O)[O-])cc1	62.3
isopropenyl	C=C(C)CNOC(C)=O	[CH2]C(=C)C + CC(=O)O[NH]	62.6
4-pyridyl	CC(=O)ONCc1ccncc1	CC(=O)O[NH] + [CH2]c1ccncc1	63.6
cyano	CC(=O)ONCC#N	CC(=O)O[NH] + [CH2]C#N	65.4
dimethylamino	CC(=O)ONCN(C)C	CC(=O)O[NH] + [CH2]N(C)C	68.6
acetamido	CC(=O)NCNOC(C)=O	[CH2]NC(C)=O + CC(=O)O[NH]	71.7
methylsulfinyl	CC(=O)ONCS(C)=O	CC(=O)O[NH] + [CH2]S(C)=O	74.1
cyclobutyl	CC(=O)ONCC1CCC1	CC(=O)O[NH] + [CH2]C1CCC1	74.7
difluoromethyl	CC(=O)ONCC(F)F	CC(=O)O[NH] + [CH2]C(F)F	75.3
tert-butyl	CC(=O)ONCC(C)(C)C	CC(=O)O[NH] + [CH2]C(C)(C)C	75.5
chloro	CC(=O)ONCCl	CC(=O)O[NH] + [CH2]Cl	75.7
methoxy	COCNOC(C)=O	[CH2]OC + CC(=O)O[NH]	76.1
propargyl	C#CCCNOC(C)=O	C#CC[CH2] + CC(=O)O[NH]	76.2
methylsulfonyl	CC(=O)ONCS(C)(=O)=O	CC(=O)O[NH] + [CH2]S(C)(=O)=O	77.1
2-hydroxyethyl	CC(=O)ONCCCO	CC(=O)O[NH] + [CH2]CCO	77.4
hydroxymethyl	CC(=O)ONCCO	CC(=O)O[NH] + [CH2]CO	78.2
acetoxy	CC(=O)OCNOC(C)=O	[CH2]OC(C)=O + CC(=O)O[NH]	79.3